## Conformers of COCC=C=CCC(=O)O (computed, gas phase, atoms numbered as in the SMILES, hydrogens last, machine-learned potential, ±0.1 kcal/mol)

| conformer | shape | ΔE (kcal/mol) |
| --- | --- | --- |
| 1 | C1-O2-C3-C4 70°; O2-C3-C4-C5 -120°; C5-C6-C7-C8 132°; C6-C7-C8-O9 11°; C7-C8-O10-H20 -178° | 0.00 |
| 2 | C1-O2-C3-C4 70°; O2-C3-C4-C5 -120°; C5-C6-C7-C8 -132°; C6-C7-C8-O9 -12°; C7-C8-O10-H20 178° | 0.00 |
| 3 | C1-O2-C3-C4 71°; O2-C3-C4-C5 -121°; C5-C6-C7-C8 -131°; C6-C7-C8-O9 -11°; C7-C8-O10-H20 178° | 0.10 |
| 4 | C1-O2-C3-C4 -177°; O2-C3-C4-C5 -124°; C5-C6-C7-C8 -131°; C6-C7-C8-O9 -10°; C7-C8-O10-H20 178° | 0.46 |
| 5 | C1-O2-C3-C4 70°; O2-C3-C4-C5 -123°; C5-C6-C7-C8 -117°; C6-C7-C8-O9 124°; C7-C8-O10-H20 180° | 0.60 |